# Conformers, computed (gas phase, atoms numbered as in the SMILES, hydrogens last, ±0.4 kJ/mol)

## CN(C)/C(=N/O)c1nsc(NN)c1NC(=O)[C@H]1CCCCO1

| conformer | shape | ΔE (kJ/mol) |
| --- | --- | --- |
| 1 | C1-N2-C4-N5 -11°; C4-N5-O6-H29 12°; N2-C4-C7-N8 163°; S9-C10-N11-N12 -15°; C10-N11-N12-H31 144°; C15 on C17 equatorial; hydrogen bond O6-H···N8 1.77 Å; hydrogen bond N11-H···O16 1.84 Å | 0.00 |
| 2 | C1-N2-C4-N5 0°; C4-N5-O6-H29 -175°; N2-C4-C7-N8 -51°; S9-C10-N11-N12 12°; C10-N11-N12-H31 41°; C15 on C17 equatorial; hydrogen bond N11-H···O16 1.93 Å; hydrogen bond N14-H···O6 2.05 Å | 2.16 |
| 3 | C1-N2-C4-N5 121°; C4-N5-O6-H29 18°; N2-C4-C7-N8 146°; S9-C10-N11-N12 15°; C10-N11-N12-H31 -77°; C15 on C17 equatorial; hydrogen bond O6-H···N8 1.89 Å; hydrogen bond N11-H···O16 1.85 Å | 8.06 |
| 4 | C1-N2-C4-N5 2°; C4-N5-O6-H29 -173°; N2-C4-C7-N8 -54°; S9-C10-N11-N12 24°; C10-N11-N12-H31 -83°; C15 on C17 equatorial | 18.83 |
| 5 | C1-N2-C4-N5 8°; C4-N5-O6-H29 172°; N2-C4-C7-N8 70°; S9-C10-N11-N12 -14°; C10-N11-N12-H31 -96°; hydrogen bond N11-H···O16 1.89 Å; hydrogen bond N14-H···O6 2.18 Å | 23.60 |

## CN(C)/C(=N\O)c1nsc(NN)c1NC(=O)[C@H]1CCCCO1

| conformer | shape | ΔE (kJ/mol) |
| --- | --- | --- |
| 1 | C1-N2-C4-N5 98°; C4-N5-O6-H29 5°; N2-C4-C7-N8 20°; S9-C10-N11-N12 -15°; C10-N11-N12-H31 145°; C15 on C17 equatorial; hydrogen bond N11-H···O16 1.84 Å; hydrogen bond N14-H···N5 2.08 Å | 0.00 |
| 2 | C1-N2-C4-N5 -101°; C4-N5-O6-H29 -4°; N2-C4-C7-N8 -18°; S9-C10-N11-N12 13°; C10-N11-N12-H31 42°; hydrogen bond N11-H···O16 1.88 Å; hydrogen bond N14-H···N5 2.10 Å | 24.73 |
| 3 | C1-N2-C4-N5 149°; C4-N5-O6-H29 -178°; N2-C4-C7-N8 -23°; S9-C10-N11-N12 -19°; C10-N11-N12-H31 -96°; hydrogen bond N11-H···O16 1.82 Å; hydrogen bond N14-H···N5 1.98 Å | 33.66 |
| 4 | C1-N2-C4-N5 -101°; C4-N5-O6-H29 -4°; N2-C4-C7-N8 -16°; S9-C10-N11-N12 16°; C10-N11-N12-H31 -146°; hydrogen bond N11-H···O16 1.84 Å; hydrogen bond N14-H···N5 2.00 Å | 34.87 |

## CN(C)/C(=N\c1ccc(O)cc1)c1ccc(S(N)(=O)=O)cc1

| conformer | shape | ΔE (kJ/mol) |
| --- | --- | --- |
| 1 | C1-N2-C4-N5 138°; C4-N5-C6-C7 -54°; C8-C9-O10-H31 -178°; N2-C4-C13-C14 -34°; C15-C16-S17-N18 -92° | 0.00 |
| 2 | C1-N2-C4-N5 -138°; C4-N5-C6-C7 -130°; C8-C9-O10-H31 -178°; N2-C4-C13-C14 34°; C15-C16-S17-N18 104° | 0.64 |
| 3 | C1-N2-C4-N5 -136°; C4-N5-C6-C7 53°; C8-C9-O10-H31 179°; N2-C4-C13-C14 31°; C15-C16-S17-N18 -96° | 0.80 |
| 4 | C1-N2-C4-N5 22°; C4-N5-C6-C7 54°; C8-C9-O10-H31 0°; N2-C4-C13-C14 33°; C15-C16-S17-N18 -90° | 1.33 |

## CN(C)/C(=N\c1cocn1)N1CCC[C@H](S)CC1

| conformer | shape | ΔE (kJ/mol) |
| --- | --- | --- |
| 1 | C1-N2-C4-N5 -130°; C4-N5-C6-C7 -151°; N2-C4-N11-C12 -164°; C14-C15-S16-H34 -54° | 0.00 |
| 2 | C1-N2-C4-N5 -130°; C4-N5-C6-C7 -151°; N2-C4-N11-C12 34°; C14-C15-S16-H34 177° | 12.17 |
| 3 | C1-N2-C4-N5 25°; C4-N5-C6-C7 -151°; N2-C4-N11-C12 33°; C14-C15-S16-H34 51° | 12.46 |
| 4 | C1-N2-C4-N5 124°; C4-N5-C6-C7 151°; N2-C4-N11-C12 -34°; C14-C15-S16-H34 -178° | 13.79 |